Conformers, calculated (isolated molecules, atoms numbered as in the SMILES, hydrogens last, ±0.4 kJ/mol):

**C=C(N)CO/C=C\c1ccc(C(F)(F)F)cc1**

| conformer | shape | ΔE (kJ/mol) |
| --- | --- | --- |
| 1 | C1-C2-N3-H20 -19°; C1-C2-C4-O5 132°; C2-C4-O5-C6 -69°; C4-O5-C6-C7 171°; C6-C7-C8-C9 6° | 0.0 |
| 2 | C1-C2-N3-H20 -149°; C1-C2-C4-O5 132°; C2-C4-O5-C6 -69°; C4-O5-C6-C7 169°; C6-C7-C8-C9 -171° | 0.1 |
| 3 | C1-C2-N3-H20 19°; C1-C2-C4-O5 -132°; C2-C4-O5-C6 70°; C4-O5-C6-C7 -169°; C6-C7-C8-C9 -7° | 0.1 |
| 4 | C1-C2-N3-H20 -148°; C1-C2-C4-O5 130°; C2-C4-O5-C6 171°; C4-O5-C6-C7 176°; C6-C7-C8-C9 -5° | 4.2 |

**C=C(N)CO/C=C/c1ccc(N)cc1**

| conformer | shape | ΔE (kJ/mol) |
| --- | --- | --- |
| 1 | C1-C2-N3-H17 -21°; C1-C2-C4-O5 142°; C2-C4-O5-C6 -77°; C4-O5-C6-C7 5°; C6-C7-C8-C9 26° | 0.0 |
| 2 | C1-C2-N3-H17 -148°; C1-C2-C4-O5 132°; C2-C4-O5-C6 178°; C4-O5-C6-C7 1°; C6-C7-C8-C9 -24° | 0.1 |
| 3 | C1-C2-N3-H17 -22°; C1-C2-C4-O5 142°; C2-C4-O5-C6 -73°; C4-O5-C6-C7 1°; C6-C7-C8-C9 -25° | 1.2 |
| 4 | C1-C2-N3-H17 21°; C1-C2-C4-O5 -132°; C2-C4-O5-C6 68°; C4-O5-C6-C7 -173°; C6-C7-C8-C9 -17° | 2.6 |